Calculated interaction energies (isolated molecules, molecules kept rigid in the shapes that they have in contact, zero with the same shapes far apart, ±0.4 kJ/mol)

C=CCF and tetrahydrofuran (C1CCOC1), C···O

| distance (Å) | interaction energy (kJ/mol) |
| --- | --- |
| 2.81 | -7 |
| 3.01 | -13 |
| 3.21 | -14 |
| 3.41 | -14 |
| 3.61 | -12 |
| 3.91 | -10 |
| 4.21 | -7 |
| 4.71 | -5 |
| 5.21 | -3 |
| 6.21 | -2 |
| 7.21 | -1 |
| 9.21 | 0 |

O=CCCl and bromomethane (CBr), C···Br

| distance (Å) | interaction energy (kJ/mol) |
| --- | --- |
| 2.91 | -8 |
| 3.11 | -16 |
| 3.31 | -18 |
| 3.51 | -17 |
| 3.71 | -15 |
| 4.01 | -11 |
| 4.31 | -8 |
| 4.81 | -5 |
| 5.31 | -3 |
| 6.31 | -1 |
| 7.31 | -1 |
| 9.31 | 0 |

furan (c1ccoc1) and uracil (O=c1cc[nH]c(=O)[nH]1), O···H

| distance (Å) | interaction energy (kJ/mol) |
| --- | --- |
| 1.53 | -6 |
| 1.73 | -24 |
| 1.93 | -28 |
| 2.13 | -26 |
| 2.33 | -22 |
| 2.63 | -16 |
| 2.93 | -11 |
| 3.43 | -6 |
| 3.93 | -4 |
| 4.93 | -1 |
| 5.93 | -1 |
| 7.93 | 0 |

CO[C@@H](O)CF and acetamide (CC(N)=O), H···O

| distance (Å) | interaction energy (kJ/mol) |
| --- | --- |
| 1.40 | -24 |
| 1.60 | -50 |
| 1.80 | -55 |
| 2.00 | -52 |
| 2.20 | -46 |
| 2.50 | -35 |
| 2.80 | -27 |
| 3.30 | -16 |
| 3.80 | -10 |
| 4.80 | -5 |
| 5.80 | -2 |
| 7.80 | -1 |

fluoroform (FC(F)F) and hydrogen ([H][H]), C···H

| distance (Å) | interaction energy (kJ/mol) |
| --- | --- |
| 2.81 | 0 |
| 3.01 | -2 |
| 3.21 | -2 |
| 3.41 | -2 |
| 3.61 | -2 |
| 3.91 | -1 |
| 4.21 | -1 |
| 4.71 | 0 |
| 5.21 | 0 |
| 6.21 | 0 |
| 7.21 | 0 |
| 9.21 | 0 |

NC/C=C/CBr and acetonitrile (CC#N), Br···H

| distance (Å) | interaction energy (kJ/mol) |
| --- | --- |
| 2.57 | -21 |
| 2.77 | -24 |
| 2.97 | -25 |
| 3.17 | -25 |
| 3.37 | -24 |
| 3.67 | -22 |
| 3.97 | -20 |
| 4.47 | -17 |
| 4.97 | -14 |
| 5.97 | -8 |
| 6.97 | -4 |
| 8.97 | -1 |